## Enthalpies of homolysis (calculated, gas phase, 298.15 K, ±2 kJ/mol)

### C=Cc1c[nH]c2ccccc12

{"bond": "N-H", "radicals_formed": "C=CC1=C[N]c2ccccc21 + [H]", "enthalpy_of_homolysis_kj_per_mol": 359.8}
{"bond": "C-H", "radicals_formed": "C=[C]c1c[nH]c2ccccc12 + [H]", "enthalpy_of_homolysis_kj_per_mol": 431.6}
{"bond": "C-H", "radicals_formed": "[CH]=Cc1c[nH]c2ccccc12 + [H]", "enthalpy_of_homolysis_kj_per_mol": 461.8}
{"bond": "C-H", "radicals_formed": "C=Cc1c[nH]c2ccc[c]c12 + [H]", "enthalpy_of_homolysis_kj_per_mol": 467.0}
{"bond": "C-H", "radicals_formed": "C=Cc1c[nH]c2cc[c]cc12 + [H]", "enthalpy_of_homolysis_kj_per_mol": 472.6}
{"bond": "C-H", "radicals_formed": "C=Cc1c[nH]c2c[c]ccc12 + [H]", "enthalpy_of_homolysis_kj_per_mol": 472.8}
{"bond": "C-H", "radicals_formed": "C=Cc1c[nH]c2[c]cccc12 + [H]", "enthalpy_of_homolysis_kj_per_mol": 474.4}
{"bond": "C-H", "radicals_formed": "C=Cc1[c][nH]c2ccccc12 + [H]", "enthalpy_of_homolysis_kj_per_mol": 499.2}
{"bond": "C-C", "radicals_formed": "[CH]=C + [c]1c[nH]c2ccccc12", "enthalpy_of_homolysis_kj_per_mol": 516.5}

### CSc1ncc(C(N)=O)cn1

{"bond": "C-S", "radicals_formed": "[CH3] + NC(=O)c1cnc([S])nc1", "enthalpy_of_homolysis_kj_per_mol": 324.8}
{"bond": "C-S", "radicals_formed": "C[S] + NC(=O)c1cn[c]nc1", "enthalpy_of_homolysis_kj_per_mol": 366.8}
{"bond": "C-H", "radicals_formed": "[CH2]Sc1ncc(C(N)=O)cn1 + [H]", "enthalpy_of_homolysis_kj_per_mol": 398.3}
{"bond": "C-N", "radicals_formed": "CSc1ncc([C]=O)cn1 + [NH2]", "enthalpy_of_homolysis_kj_per_mol": 411.9}
{"bond": "C-C", "radicals_formed": "CSc1nc[c]cn1 + N[C]=O", "enthalpy_of_homolysis_kj_per_mol": 427.7}
{"bond": "C-H", "radicals_formed": "CSc1n[c]c(C(N)=O)cn1 + [H]", "enthalpy_of_homolysis_kj_per_mol": 434.8}
{"bond": "N-H", "radicals_formed": "CSc1ncc(C([NH])=O)cn1 + [H]", "enthalpy_of_homolysis_kj_per_mol": 463.2}